Conformers (calculated, isolated molecules, atoms numbered as in the SMILES, hydrogens last, ±0.4 kJ/mol)

**CC(C)CCC1CCC1**

conformer	shape	energy above the lowest (kJ/mol)
1	C1-C2-C4-C5 63°; C2-C4-C5-C6 175°; C4-C5-C6-C7 173°	0.00
2	C1-C2-C4-C5 -179°; C2-C4-C5-C6 60°; C4-C5-C6-C7 169°	0.82
3	C1-C2-C4-C5 62°; C2-C4-C5-C6 179°; C4-C5-C6-C7 -68°	3.12
4	C1-C2-C4-C5 -175°; C2-C4-C5-C6 65°; C4-C5-C6-C7 175°	3.21
5	C1-C2-C4-C5 -180°; C2-C4-C5-C6 59°; C4-C5-C6-C7 71°	4.72

**NNC1CC[C@@H]2CC[C@H]2CC1**

conformer	shape	energy above the lowest (kJ/mol)
1	H12-N1-N2-C3 89°; N1-N2-C3-C4 164°	0.00
2	H12-N1-N2-C3 156°; N1-N2-C3-C4 -70°	2.14
3	H12-N1-N2-C3 30°; N1-N2-C3-C4 -162°	3.00
4	H12-N1-N2-C3 28°; N1-N2-C3-C4 75°	6.28
5	H12-N1-N2-C3 -82°; N1-N2-C3-C4 -67°	7.41

**NN[C@H]1CC[C@@H]2CC[C@@H]2CC1**

conformer	shape	energy above the lowest (kJ/mol)
1	H12-N1-N2-C3 29°; N1-N2-C3-C4 71°	0.00
2	H12-N1-N2-C3 -155°; N1-N2-C3-C4 70°	3.18
3	H12-N1-N2-C3 -150°; N1-N2-C3-C4 174°	4.08
4	H12-N1-N2-C3 -31°; N1-N2-C3-C4 -66°	7.13
5	H12-N1-N2-C3 -151°; N1-N2-C3-C4 -60°	7.23

**C#Cc1cc(C(C)(C)C)cc(C(=O)OC)n1**

conformer	shape	energy above the lowest (kJ/mol)
1	C4-C5-C6-C7 0°; C10-C11-C12-O13 0°; C11-C12-O14-C15 -180°	0.00
2	C4-C5-C6-C7 180°; C10-C11-C12-O13 1°; C11-C12-O14-C15 180°	0.46
3	C4-C5-C6-C7 0°; C10-C11-C12-O13 -179°; C11-C12-O14-C15 180°	6.61
4	C4-C5-C6-C7 61°; C10-C11-C12-O13 176°; C11-C12-O14-C15 180°	7.17

**C#CCCCC#C**

conformer	shape	energy above the lowest (kJ/mol)
1	C2-C3-C4-C5 -63°; C3-C4-C5-C6 -62°	0.00
2	C2-C3-C4-C5 179°; C3-C4-C5-C6 62°	2.00
3	C2-C3-C4-C5 180°; C3-C4-C5-C6 179°	3.91
4	C2-C3-C4-C5 74°; C3-C4-C5-C6 -74°	14.15

**NC[C@@H]([SiH3])CC=O**

conformer	shape	energy above the lowest (kJ/mol)
1	H8-N1-C2-C3 179°; N1-C2-C3-Si4 -172°; C2-C3-C5-C6 83°; C3-C5-C6-O7 22°	0.00
2	H8-N1-C2-C3 65°; N1-C2-C3-Si4 -80°; C2-C3-C5-C6 -81°; C3-C5-C6-O7 -32°	1.01
3	H8-N1-C2-C3 -173°; N1-C2-C3-Si4 51°; C2-C3-C5-C6 161°; C3-C5-C6-O7 -7°	2.65
4	H8-N1-C2-C3 163°; N1-C2-C3-Si4 173°; C2-C3-C5-C6 65°; C3-C5-C6-O7 -143°	5.85
5	H8-N1-C2-C3 79°; N1-C2-C3-Si4 179°; C2-C3-C5-C6 -55°; C3-C5-C6-O7 97°	8.06